## Computed tautomers (isolated molecules, 298.15 K, machine-learned potential, ±1.7 kJ/mol)

tautomer A: tautomer B | ΔH (A to B) (kJ/mol) | ΔG (A to B) (kJ/mol) | B at equilibrium (%)
- CS(=O)CC(=N)C1CC1: CS(=O)C=C(N)C1CC1 | -3.3 | -2.2 | 71
- CS(=O)CC(N)=C1CC1: CS(=O)C=C(N)C1CC1 | -46.5 | -45.1 | >99